## Tautomeric equilibria (computed, gas phase, 298.15 K, ±0.3 to 0.6 kcal/mol)

| tautomer A | tautomer B | ΔH (A to B) (kcal/mol) | ΔG (A to B) (kcal/mol) |
| --- | --- | --- | --- |
| CC(=O)CC(F)CC(=O)O | C=C(O)CC(F)CC(=O)O | 11.9 | 11.9 |
| CC(=O)CC(F)CC(=O)O | CC(O)=CC(F)CC(=O)O | 7.7 | 8.6 |
| CC(=O)CC(F)CC(=O)O | CC(O)=CC(F)C=C(O)O | 34.4 | 34.3 |
| CC(=O)CC(F)CC(=O)O | CC(=O)CC(F)C=C(O)O | 20.2 | 20.7 |
| CC(=O)CC(F)CC(F)F | C=C(O)CC(F)CC(F)F | 11.8 | 12.2 |
| CC(=O)CC(F)CC(F)F | CC(O)=CC(F)CC(F)F | 9.8 | 10.1 |
| CC(=O)CC(F)CCl | C=C(O)CC(F)CCl | 12.0 | 12.9 |
| CC(=O)CC(F)CCl | CC(O)=CC(F)CCl | 10.2 | 10.8 |
| CC(=O)NC(F)CB(O)O | C=C(O)NC(F)CB(O)O | 23.9 | 24.3 |
| CC(=O)NC(F)CB(O)O | CC(O)=NC(F)CB(O)O | 14.4 | 14.4 |
| CC(=O)NC(F)CCO | CC(O)=NC(F)CCO | 13.1 | 13.2 |
| CC(=O)NC(F)CCO | C=C(O)NC(F)CCO | 25.2 | 25.3 |
| CC(=O)NC(F)Cc1ccc(Cl)cc1 | C=C(O)NC(F)Cc1ccc(Cl)cc1 | 22.9 | 23.9 |
| CC(=O)NC(F)Cc1ccc(Cl)cc1 | CC(O)=NC(F)Cc1ccc(Cl)cc1 | 11.3 | 12.3 |
| CC(=O)NCC(C)F | CC(O)=NCC(C)F | 13.5 | 14.0 |
| CC(=O)NCC(C)F | C=C(O)NCC(C)F | 25.0 | 26.0 |
| CC(F)C(N)=O | CC(F)C(=N)O | 12.5 | 13.0 |
| CC(F)C(N)=O | CC(F)=C(N)O | 26.6 | 26.7 |